## Proton affinities of COCOC(=O)C(N)C(C)=O, computed (isolated molecules, 298.15 K, machine-learned potential, ±2 kJ/mol)

ion formed: atom | proton affinity (kJ/mol)
COCOC(=O)C([NH3+])C(C)=O: N | 930
C[OH+]COC(=O)C(N)C(C)=O: O | 856